Computed conformers (isolated molecules, atoms numbered as in the SMILES, hydrogens last, from a machine-learned potential, ±0.1 kcal/mol)

C#CCC(=O)/C=C\c1ccc(Cl)cc1

conformer: shape | ΔE (kcal/mol)
1: C2-C3-C4-O5 -131°; C3-C4-C6-C7 173°; C6-C7-C8-C9 -175° | 0.00
2: C2-C3-C4-O5 -131°; C3-C4-C6-C7 -174°; C6-C7-C8-C9 -4° | 0.00
3: C2-C3-C4-O5 -132°; C3-C4-C6-C7 -170°; C6-C7-C8-C9 -8° | 0.02
4: C2-C3-C4-O5 -39°; C3-C4-C6-C7 -51°; C6-C7-C8-C9 -34° | 0.56
5: C2-C3-C4-O5 -139°; C3-C4-C6-C7 44°; C6-C7-C8-C9 -134° | 0.66

C=C(Cl)N1CC[C@H]2[C@H](COc3ncc[nH]3)CCSC[C@]21C(C)(C)C

1: C1-C2-N4-C5 -114°; C7-C8-C9-O10 -73°; C8-C9-O10-C11 106°; C9-O10-C11-N12 -3°; C19-C20-C21-C22 59° | 0.00
2: C1-C2-N4-C5 -125°; C7-C8-C9-O10 172°; C8-C9-O10-C11 -80°; C9-O10-C11-N12 -2°; C19-C20-C21-C22 163° | 0.48
3: C1-C2-N4-C5 -114°; C7-C8-C9-O10 167°; C8-C9-O10-C11 178°; C9-O10-C11-N12 0°; C19-C20-C21-C22 -60° | 0.92
4: C1-C2-N4-C5 -116°; C7-C8-C9-O10 169°; C8-C9-O10-C11 178°; C9-O10-C11-N12 0°; C19-C20-C21-C22 -59° | 1.22
5: C1-C2-N4-C5 -115°; C7-C8-C9-O10 163°; C8-C9-O10-C11 120°; C9-O10-C11-N12 -7°; C19-C20-C21-C22 -60° | 1.64

C=C(Cl)N1CC[C@H]2[C@H](COc3ncc[nH]3)CCSC[C@@]21C(C)(C)C

1: C1-C2-N4-C5 -115°; C7-C8-C9-O10 174°; C8-C9-O10-C11 -80°; C9-O10-C11-N12 -2°; C19-C20-C21-C22 61° | 0.00
2: C1-C2-N4-C5 -113°; C7-C8-C9-O10 72°; C8-C9-O10-C11 -160°; C9-O10-C11-N12 -2°; C19-C20-C21-C22 -172° | 1.66
3: C1-C2-N4-C5 -114°; C7-C8-C9-O10 -65°; C8-C9-O10-C11 174°; C9-O10-C11-N12 1°; C19-C20-C21-C22 -58° | 1.73
4: C1-C2-N4-C5 -9°; C7-C8-C9-O10 78°; C8-C9-O10-C11 -178°; C9-O10-C11-N12 1°; C19-C20-C21-C22 44° | 2.36
5: C1-C2-N4-C5 -14°; C7-C8-C9-O10 -65°; C8-C9-O10-C11 -106°; C9-O10-C11-N12 0°; C19-C20-C21-C22 -161° | 2.60

C=C(Cl)N1CC[C@H]2[C@@H](COc3ncc[nH]3)CCSC[C@]21C(C)(C)C

1: C1-C2-N4-C5 -125°; C7-C8-C9-O10 -57°; C8-C9-O10-C11 -80°; C9-O10-C11-N12 0°; C19-C20-C21-C22 50° | 0.00
2: C1-C2-N4-C5 -115°; C7-C8-C9-O10 -50°; C8-C9-O10-C11 -72°; C9-O10-C11-N12 -4°; C19-C20-C21-C22 62° | 3.03
3: C1-C2-N4-C5 -116°; C7-C8-C9-O10 -167°; C8-C9-O10-C11 78°; C9-O10-C11-N12 1°; C19-C20-C21-C22 -178° | 3.62
4: C1-C2-N4-C5 102°; C7-C8-C9-O10 -61°; C8-C9-O10-C11 -80°; C9-O10-C11-N12 0°; C19-C20-C21-C22 -74° | 3.71
5: C1-C2-N4-C5 -27°; C7-C8-C9-O10 -60°; C8-C9-O10-C11 176°; C9-O10-C11-N12 -1°; C19-C20-C21-C22 -74° | 5.27

C=C(Cl)N1CC[C@H]2[C@@H](COc3ncc[nH]3)CCSC[C@@]21C(C)(C)C

1: C1-C2-N4-C5 -129°; C7-C8-C9-O10 -165°; C8-C9-O10-C11 81°; C9-O10-C11-N12 2°; C19-C20-C21-C22 56° | 0.00
2: C1-C2-N4-C5 122°; C7-C8-C9-O10 -83°; C8-C9-O10-C11 164°; C9-O10-C11-N12 -2°; C19-C20-C21-C22 -177° | 0.72
3: C1-C2-N4-C5 -140°; C7-C8-C9-O10 -162°; C8-C9-O10-C11 81°; C9-O10-C11-N12 4°; C19-C20-C21-C22 -69° | 0.93
4: C1-C2-N4-C5 -136°; C7-C8-C9-O10 -80°; C8-C9-O10-C11 144°; C9-O10-C11-N12 -5°; C19-C20-C21-C22 58° | 0.97
5: C1-C2-N4-C5 -139°; C7-C8-C9-O10 -166°; C8-C9-O10-C11 179°; C9-O10-C11-N12 0°; C19-C20-C21-C22 49° | 1.04

C[C@](CN)(C(=O)c1ccnc(C(=O)O)n1)S(=O)(=O)N(/C=N\O)CN

1: C1-C2-C3-N4 -75°; C2-C3-N4-H30 -76°; C1-C2-C5-O6 -4°; C2-C5-C7-C8 164°; N10-C11-C12-O13 -170°; hydrogen bond N24-H···O22 2.26 Å | 0.00
2: C1-C2-C3-N4 -71°; C2-C3-N4-H30 150°; C1-C2-C5-O6 163°; C2-C5-C7-C8 -116°; N10-C11-C12-O13 2°; hydrogen bond O14-H···N15 1.98 Å; hydrogen bond N24-H···O22 2.23 Å | 1.56
3: C1-C2-C3-N4 -61°; C2-C3-N4-H30 -86°; C1-C2-C5-O6 131°; C2-C5-C7-C8 -145°; N10-C11-C12-O13 -5° | 2.05
4: C1-C2-C3-N4 37°; C2-C3-N4-H30 76°; C1-C2-C5-O6 -31°; C2-C5-C7-C8 -144°; N10-C11-C12-O13 9°; hydrogen bond N4-H···O18 2.26 Å; hydrogen bond O14-H···N15 2.01 Å; hydrogen bond O22-H···N24 1.74 Å; hydrogen bond N24-H···O6 2.09 Å | 2.89